A relaxed molecule: computed positions (pm); atoms in the order of the SMILES, hydrogens last

C[C@H]1CCC=C[C@H]1CC(=O)O:

atom x y z
C1 -172.7 -1.0 168.2
C2 -28.4 -22.9 125.1
C3 -3.6 -167.3 82.3
C4 145.3 -193.4 63.1
C5 212.2 -81.6 -11.4
C6 155.7 37.5 -32.8
C7 18.0 74.4 15.7
C8 -79.2 83.0 -102.2
C9 -41.4 190.5 -200.3
O10 29.6 285.1 -178.1
O11 -100.4 171.3 -320.3
H12 -194.3 -58.0 258.6
H13 -192.6 104.2 189.2
H14 -242.8 -34.1 91.5
H15 35.9 -3.4 211.6
H16 -44.6 -235.7 156.8
H17 -56.8 -187.0 -11.1
H18 161.2 -287.6 10.2
H19 193.8 -205.2 160.6
H20 312.4 -99.6 -48.4
H21 209.8 113.2 -88.1
H22 23.5 174.6 59.1
H23 -86.5 -11.5 -155.8
H24 -180.0 108.2 -68.2
H25 -73.9 246.2 -375.3

Angles: C1–C2–C3 112°, C1–C2–C7 113°, C3–C2–C7 111°, C2–C3–C4 111°, C3–C4–C5 112°, C4–C5–C6 124°, C5–C6–C7 124°, C2–C7–C6 111°, C2–C7–C8 113°, C6–C7–C8 110°, C7–C8–C9 113°, C8–C9–O10 126°, C8–C9–O11 112°, O10–C9–O11 122°